## Acidities (computed, isolated molecules, 298.15 K, ±2 kJ/mol)

### N#CC(N)C(=O)NCC=O

ion formed: atom; deprotonation enthalpy (kJ/mol)
- N#CC(N)C(=O)[N-]CC=O: N; 1409
- N#C[C-](N)C(=O)NCC=O: C; 1423
- N#CC(N)C(=O)N[CH-]C=O: C; 1431
- N#CC([NH-])C(=O)NCC=O: N; 1498

### O=C(C[N+](=O)[O-])c1cccc(F)c1

- O=C([CH-][N+](=O)[O-])c1cccc(F)c1: C; 1377